# Conformers, calculated (isolated molecules, atoms numbered as in the SMILES, hydrogens last, ±0.1 kcal/mol)

## C=CN1CC[C@H]2CC[C@H](/N=N/c3ncncc3O)C[C@H]21

conformer	shape	energy above the lowest (kcal/mol)
1	C1-C2-N3-C4 -15°; C8-C9-N10-N11 123°; N10-N11-C12-N13 -180°; C16-C17-O18-H36 -180°; C5 on C6 equatorial; N10 on C9 equatorial; N3 on C20 axial; hydrogen bond O18-H···N10 1.76 Å	0.00
2	C1-C2-N3-C4 -15°; C8-C9-N10-N11 -115°; N10-N11-C12-N13 -179°; C16-C17-O18-H36 180°; C5 on C6 equatorial; N10 on C9 equatorial; N3 on C20 axial; hydrogen bond O18-H···N10 1.77 Å	0.57
3	C1-C2-N3-C4 -16°; C8-C9-N10-N11 -11°; N10-N11-C12-N13 178°; C16-C17-O18-H36 -179°; C5 on C6 equatorial; N10 on C9 equatorial; N3 on C20 axial; hydrogen bond O18-H···N10 1.76 Å	0.58
4	C1-C2-N3-C4 -15°; C8-C9-N10-N11 124°; N10-N11-C12-N13 -7°; C16-C17-O18-H36 -179°; C5 on C6 equatorial; N10 on C9 equatorial; N3 on C20 axial; hydrogen bond O18-H···N11 2.17 Å	3.78
5	C1-C2-N3-C4 -14°; C8-C9-N10-N11 118°; N10-N11-C12-N13 -14°; C16-C17-O18-H36 -178°; C5 on C6 equatorial; N10 on C9 equatorial; N3 on C20 axial; hydrogen bond O18-H···N11 2.18 Å	3.85

## C=CN1CC[C@H]2CC[C@H](/N=N/c3ncncc3O)C[C@@H]21

conformer	shape	energy above the lowest (kcal/mol)
1	C1-C2-N3-C4 15°; C8-C9-N10-N11 120°; N10-N11-C12-N13 -179°; C16-C17-O18-H36 180°; C5 on C6 equatorial; N10 on C9 equatorial; N3 on C20 equatorial; hydrogen bond O18-H···N10 1.77 Å	0.00
2	C1-C2-N3-C4 -146°; C8-C9-N10-N11 117°; N10-N11-C12-N13 -180°; C16-C17-O18-H36 180°; C5 on C6 equatorial; N10 on C9 equatorial; N3 on C20 equatorial; hydrogen bond O18-H···N10 1.76 Å	1.10
3	C1-C2-N3-C4 -147°; C8-C9-N10-N11 -80°; N10-N11-C12-N13 -179°; C16-C17-O18-H36 179°; C5 on C6 equatorial; N10 on C9 equatorial; N3 on C20 equatorial; hydrogen bond O18-H···N10 1.76 Å	2.67

## C=CN1CC[C@H]2CCN(C(C)(C)C)C[C@H]2[C@H]1B(O)O

conformer	shape	energy above the lowest (kcal/mol)
1	C1-C2-N3-C4 134°; C8-N9-C10-C11 -173°; C15-C16-B17-O18 -79°; C16-B17-O18-H45 176°; C16-B17-O19-H46 9°; C5 on C6 axial; C10 on N9 equatorial; C16 on C15 equatorial	0.00
2	C1-C2-N3-C4 149°; C8-N9-C10-C11 -173°; C15-C16-B17-O18 83°; C16-B17-O18-H45 172°; C16-B17-O19-H46 2°; C5 on C6 equatorial; C10 on N9 equatorial; C16 on C15 axial	3.33
3	C1-C2-N3-C4 6°; C8-N9-C10-C11 -169°; C15-C16-B17-O18 88°; C16-B17-O18-H45 170°; C16-B17-O19-H46 -176°; C5 on C6 equatorial; C10 on N9 equatorial; C16 on C15 axial	4.03
4	C1-C2-N3-C4 -6°; C8-N9-C10-C11 -173°; C15-C16-B17-O18 98°; C16-B17-O18-H45 -178°; C16-B17-O19-H46 174°; C5 on C6 axial; C10 on N9 equatorial; C16 on C15 equatorial	5.67
5	C1-C2-N3-C4 5°; C8-N9-C10-C11 65°; C15-C16-B17-O18 -86°; C16-B17-O18-H45 -180°; C16-B17-O19-H46 175°; C5 on C6 axial; C10 on N9 equatorial; C16 on C15 equatorial	10.21

## C=CN1CC[C@H]2CCN(C(C)(C)C)C[C@H]2[C@@H]1B(O)O

conformer	shape	energy above the lowest (kcal/mol)
1	C1-C2-N3-C4 -157°; C8-N9-C10-C11 174°; C15-C16-B17-O18 -100°; C16-B17-O18-H45 -8°; C16-B17-O19-H46 179°; C5 on C6 equatorial; C10 on N9 equatorial; C16 on C15 axial	0.00
2	C1-C2-N3-C4 152°; C8-N9-C10-C11 63°; C15-C16-B17-O18 78°; C16-B17-O18-H45 -177°; C16-B17-O19-H46 -177°; C5 on C6 axial; C10 on N9 equatorial; C16 on C15 equatorial	1.65
3	C1-C2-N3-C4 152°; C8-N9-C10-C11 59°; C15-C16-B17-O18 -102°; C16-B17-O18-H45 -178°; C16-B17-O19-H46 -177°; C5 on C6 axial; C10 on N9 equatorial; C16 on C15 equatorial	1.68
4	C1-C2-N3-C4 -149°; C8-N9-C10-C11 -48°; C15-C16-B17-O18 -91°; C16-B17-O18-H45 -9°; C16-B17-O19-H46 3°	4.16
5	C1-C2-N3-C4 0°; C8-N9-C10-C11 170°; C15-C16-B17-O18 -50°; C16-B17-O18-H45 -176°; C16-B17-O19-H46 -179°; C5 on C6 equatorial; C10 on N9 equatorial; C16 on C15 axial	7.93